# Calculated geometry (gas phase, Å, at the energy minimum)

## CO[C@@H]1CCC[C@@H]1Oc1cccc(/C(C)=N/O)c1, C14H19NO3

Rotational constants (GHz): 0.636, 0.252, 0.209

37
C14H19NO3
C -2.80 0.48 0.99
O -2.34 1.80 0.76
C -0.94 1.91 0.61
C -0.57 3.37 0.83
C -0.91 4.08 -0.50
C -1.05 2.95 -1.55
C -0.50 1.71 -0.85
O -1.00 0.56 -1.51
C -0.43 -0.65 -1.22
C -0.99 -1.74 -1.91
C -0.48 -3.00 -1.69
C 0.57 -3.21 -0.80
C 1.12 -2.13 -0.12
C 2.21 -2.33 0.86
C 3.07 -3.57 0.81
N 2.36 -1.41 1.74
O 3.41 -1.71 2.62
C 0.61 -0.84 -0.33
H -3.84 0.57 1.30
H -2.74 -0.14 0.10
H -2.23 0.01 1.80
H -0.44 1.23 1.31
H -1.10 3.77 1.68
H 0.50 3.43 1.03
H -0.13 4.79 -0.78
H -1.84 4.64 -0.42
H -2.10 2.76 -1.78
H -0.53 3.16 -2.48
H 0.59 1.71 -0.89
H -1.80 -1.56 -2.60
H -0.91 -3.85 -2.21
H 0.94 -4.21 -0.63
H 2.69 -4.31 1.51
H 4.08 -3.32 1.10
H 3.07 -3.99 -0.19
H 3.40 -0.94 3.20
H 1.06 -0.02 0.21

## CO[C@@H]1CCC[C@H]1Oc1cccc(/C(C)=N\O)c1, C14H19NO3

Rotational constants (GHz): 0.669, 0.269, 0.215

37
C14H19NO3
C -2.84 -0.31 1.11
O -2.20 -0.14 -0.13
C -1.53 1.10 -0.23
C -2.48 2.30 -0.36
C -1.82 3.19 -1.42
C -1.27 2.17 -2.41
C -0.67 1.09 -1.51
O 0.67 1.49 -1.23
C 1.46 0.62 -0.55
C 2.78 1.01 -0.36
C 3.66 0.18 0.32
C 3.23 -1.05 0.83
C 1.91 -1.44 0.64
C 1.39 -2.75 1.12
C 0.46 -3.52 0.24
N 1.65 -3.32 2.24
O 2.50 -2.55 3.07
C 1.02 -0.61 -0.06
H -3.61 0.46 1.27
H -3.31 -1.29 1.11
H -2.12 -0.25 1.93
H -0.87 1.22 0.64
H -3.44 1.94 -0.74
H -2.65 2.81 0.58
H -1.00 3.76 -0.98
H -2.51 3.90 -1.87
H -0.53 2.56 -3.10
H -2.09 1.73 -2.98
H -0.67 0.10 -1.97
H 3.10 1.97 -0.75
H 4.68 0.48 0.46
H 3.91 -1.68 1.37
H -0.49 -2.99 0.11
H 0.25 -4.49 0.69
H 0.89 -3.66 -0.75
H 2.53 -3.10 3.86
H 0.00 -0.92 -0.21

## CO[C@@H]1CCC[C@@H]1P(C)C, C8H17OP

Rotational constants (GHz): 1.577, 0.918, 0.658

27
C8H17OP
C -1.68 -1.02 2.26
O -0.61 -0.85 1.36
C -1.02 -0.22 0.15
C -1.69 -1.21 -0.80
C -0.51 -2.02 -1.33
C 0.60 -0.98 -1.54
C 0.24 0.21 -0.62
P 1.64 0.72 0.47
C 2.59 1.67 -0.79
C 0.84 2.14 1.33
H -2.45 -1.69 1.87
H -1.26 -1.45 3.17
H -2.15 -0.06 2.50
H -1.65 0.64 0.39
H -2.45 -1.81 -0.32
H -2.16 -0.65 -1.61
H -0.75 -2.58 -2.24
H -0.20 -2.74 -0.57
H 0.63 -0.65 -2.58
H 1.58 -1.39 -1.30
H -0.04 1.08 -1.23
H 3.02 0.98 -1.52
H 3.42 2.19 -0.30
H 1.98 2.41 -1.31
H 0.14 1.77 2.07
H 0.32 2.80 0.63
H 1.60 2.72 1.85

## CO[C@@H]1CCC[C@H]1P(C)C, C8H17OP

Rotational constants (GHz): 1.532, 0.863, 0.614

27
C8H17OP
C 1.61 0.28 2.68
O 0.77 0.69 1.63
C 0.93 -0.10 0.46
C 2.16 0.30 -0.37
C 1.62 1.31 -1.37
C 0.29 0.68 -1.78
C -0.29 0.16 -0.45
P -1.35 -1.33 -0.64
C -2.77 -0.57 -1.53
C -2.07 -1.38 1.05
H 2.66 0.35 2.41
H 1.38 -0.74 2.98
H 1.41 0.95 3.52
H 0.99 -1.16 0.77
H 2.96 0.68 0.26
H 2.54 -0.58 -0.90
H 2.29 1.49 -2.21
H 1.44 2.27 -0.88
H -0.39 1.37 -2.28
H 0.47 -0.15 -2.46
H -0.86 0.96 0.03
H -2.48 -0.34 -2.55
H -3.59 -1.28 -1.56
H -3.11 0.35 -1.04
H -2.50 -0.43 1.35
H -1.28 -1.65 1.77
H -2.83 -2.16 1.10

## CO[C@@H]1CCC[C@H]1S(=O)(=O)N[C@H](Cc1ccccc1)n1cnnc1, C16H22N4O3S

Rotational constants (GHz): 0.356, 0.178, 0.139

46
C16H22N4O3S
C 3.11 -1.54 0.14
O 2.57 -0.37 -0.46
C 1.88 -0.66 -1.65
C 2.74 -1.21 -2.79
C 2.02 -0.71 -4.05
C 1.67 0.73 -3.69
C 1.30 0.66 -2.19
S -0.46 0.77 -2.01
O -0.86 2.10 -2.33
O -1.05 -0.36 -2.68
N -0.73 0.59 -0.41
C -1.32 -0.60 0.15
C -2.67 -0.31 0.81
C -2.59 0.77 1.85
C -2.82 2.10 1.52
C -2.66 3.11 2.47
C -2.27 2.79 3.76
C -2.05 1.46 4.11
C -2.21 0.45 3.16
N -0.40 -1.22 1.11
C -0.41 -2.51 1.53
N 0.43 -2.70 2.51
N 1.03 -1.48 2.76
C 0.52 -0.62 1.92
H 3.89 -1.98 -0.48
H 2.33 -2.28 0.31
H 3.52 -1.24 1.10
H 1.07 -1.37 -1.43
H 3.73 -0.75 -2.72
H 2.85 -2.29 -2.75
H 1.11 -1.29 -4.21
H 2.64 -0.78 -4.94
H 0.87 1.15 -4.30
H 2.54 1.37 -3.80
H 1.69 1.50 -1.62
H -0.98 1.46 0.04
H -1.46 -1.32 -0.66
H -3.36 -0.01 0.01
H -3.04 -1.24 1.24
H -3.14 2.35 0.52
H -2.85 4.14 2.20
H -2.15 3.57 4.50
H -1.75 1.20 5.11
H -2.03 -0.58 3.44
H -1.04 -3.27 1.09
H 0.79 0.42 1.83